Deprotonation enthalpy by substituent, computed (isolated molecules, 298.15 K, ±1.9 kJ/mol)

substituent	molecule	product	deprotonation enthalpy (kJ/mol)
difluoromethyl	C#CC(O)CC(F)F	C#CC([O-])CC(F)F	1500
carboxy	C#CC(O)CC(=O)O	C#CC([O-])CC(=O)O	1520
4-(trifluoromethyl)phenyl	C#CC(O)Cc1ccc(C(F)(F)F)cc1	C#CC([O-])Cc1ccc(C(F)(F)F)cc1	1495
acetyl	C#CC(O)CC(C)=O	C#CC([O-])CC(C)=O	1502
methoxymethyl	C#CC(O)CCOC	C#CC([O-])CCOC	1538
formyl	C#CC(O)CC=O	C#CC([O-])CC=O	1505
methyl	C#CC(O)CC	C#CC([O-])CC	1541
H	C#CC(C)O	C#CC(C)[O-]	1547
cyanomethyl	C#CC(O)CCC#N	C#CC([O-])CCC#N	1489